Calculated bonds broken and formed (isolated molecules, 298.15 K, bond dissociation enthalpies in kcal/mol, ±0.5 kcal/mol)

CC(C)(C)CCCCl + ClCl -> Cl + CC(C)(C)CCC(Cl)Cl; broken H-C in CC(C)(C)CCCCl 97.6, Cl-Cl in ClCl 57.8; formed H-Cl in Cl 103.0, C-Cl in CC(C)(C)CCC(Cl)Cl 80.1; ΔH 155.4 - 183.1 = -27.7 kcal/mol

CC(C)CCC(Cl)C(=O)O + C -> CC(C)CC(C)C(Cl)C(=O)O + [H][H]; broken C-H in CC(C)CCC(Cl)C(=O)O 97.3, C-H in C 104.7; formed C-C in CC(C)CC(C)C(Cl)C(=O)O 86.5, H-H in [H][H] 104.1; ΔH 202.0 - 190.6 = 11.4 kcal/mol